Computed bonds broken and formed (isolated molecules, 298.15 K, bond dissociation enthalpies in kJ/mol, ±2 kJ/mol):

Nc1ccccc1[N+](=O)[O-] + ClCl -> Nc1cccc(Cl)c1[N+](=O)[O-] + Cl
Broken: C-H in Nc1ccccc1[N+](=O)[O-] 479.6, Cl-Cl in ClCl 242.0
Formed: C-Cl in Nc1cccc(Cl)c1[N+](=O)[O-] 382.6, H-Cl in Cl 431.1
ΔH = 721.6 - 813.7 = -92.1 kJ/mol